**Geometry (calculated, gas phase, Å, at the energy minimum)**

25
C11H10ClNO2
H -3.8361 -1.3478 0.4251
C 4.3516 -0.0545 1.0657
H 2.0558 1.8026 -0.5627
N -1.7704 -1.0244 -0.0969
H 4.4488 1.8307 0.0511
C 1.6610 -0.0879 0.3852
H -5.1541 0.1730 -1.5185
O -4.6044 -0.8534 0.1213
C 3.8170 1.0057 0.3437
C 2.2188 -1.1465 1.1047
H -3.0093 1.2442 -1.9729
H -0.3580 1.8693 -0.7469
H -3.9383 -1.0687 -1.8289
C -0.5914 0.8582 -0.4680
Cl 6.0261 -0.0312 1.4925
C -3.1604 0.7606 -1.0052
H -3.4841 1.5339 -0.3057
C -1.8525 0.2072 -0.5362
O -0.4435 -1.2204 0.2728
C -4.2525 -0.2926 -1.1256
C 0.2436 -0.0856 0.0437
C 2.4727 0.9834 0.0060
C 3.5636 -1.1323 1.4472
H 1.5965 -1.9781 1.4004
H 3.9995 -1.9453 2.0081
SMILES: OCCc1cc(-c2ccc(Cl)cc2)on1